## Calculated reaction enthalpies from bond strengths (isolated molecules, 298.15 K, bond dissociation enthalpies in kcal/mol, from a machine-learned potential, ±0.5 kcal/mol)

CSCC(=O)NCNC(C)=O + methane (C) -> CNC(=O)CSC + N-methylacetamide (CNC(C)=O); broken N-C in CSCC(=O)NCNC(C)=O 95.7, C-H in methane (C) 104.7; formed N-C in CNC(=O)CSC 96.2, C-H in N-methylacetamide (CNC(C)=O) 93.7; ΔH 200.4 - 189.9 = 10.5 kcal/mol